Isomers, computed (isolated molecules, 298.15 K, from a machine-learned potential, ±0.009 eV):

C8H8O3:

isomer,ΔH relative to the lowest isomer listed (eV)
C#C[C@H](O)/C=C/C(=O)[C@@H]1CO1,0.000
C#C[C@H](O)/C=C/C(=O)[C@H]1CO1,0.003
C#C[C@H](O)/C=C\C(=O)[C@H]1CO1,0.015
C#C[C@H](O)/C=C\C(=O)[C@@H]1CO1,0.027

C14H25F3N2O2S:

isomer,ΔH relative to the lowest isomer listed (eV)
CO[C@]1(SC)CC[C@H](NN)[C@](CC2CCC2)(OC(F)(F)F)C1,0.000
CO[C@]1(SC)CC[C@@H](NN)[C@@](CC2CCC2)(OC(F)(F)F)C1,0.096
CO[C@]1(SC)CC[C@H](NN)[C@@](CC2CCC2)(OC(F)(F)F)C1,0.136
CO[C@]1(SC)CC[C@@H](NN)[C@](CC2CCC2)(OC(F)(F)F)C1,0.231

C6H9BrO2:

isomer,ΔH relative to the lowest isomer listed (eV)
CC(=O)[C@H]1[C@H](Br)[C@@H]1CO,0.000
CC(=O)[C@H]1[C@H](Br)[C@H]1CO,0.048
CC(=O)[C@H]1[C@@H](Br)[C@@H]1CO,0.114
CC(=O)[C@H]1[C@@H](Br)[C@H]1CO,0.126